Calculated proton affinities (isolated molecules, 298.15 K, ±0.02 eV)

**CC(C)(C)C1CC(=O)N(F)C1**

{"ion_formed": "CC(C)(C)C1CC(=[OH+])N(F)C1", "atom": "O", "proton_affinity_ev": 9.031}

**CC(C)(C)C1CC(=O)N(O)C1**

{"ion_formed": "CC(C)(C)C1CC(=[OH+])N(O)C1", "atom": "O", "proton_affinity_ev": 9.279}

**CC(C)(C)C1CC(=O)N(S(C)(=O)=O)C1**

{"ion_formed": "CC(C)(C)C1CC(=[OH+])N(S(C)(=O)=O)C1", "atom": "O", "proton_affinity_ev": 9.186}

**CC(C)(C)C1CC(=O)N(S)C1**

{"ion_formed": "CC(C)(C)C1CC(=[OH+])N(S)C1", "atom": "O", "proton_affinity_ev": 9.357}

**CC(C)(C)N1CC(C#N)CC1=O**

{"ion_formed": "CC(C)(C)N1CC(C#N)CC1=[OH+]", "atom": "O", "proton_affinity_ev": 9.170}
{"ion_formed": "CC(C)(C)N1CC(C#[NH+])CC1=O", "atom": "N", "proton_affinity_ev": 8.183}

**CC(C)(C)N1CC(C2CC2)CC1=O**

{"ion_formed": "CC(C)(C)N1CC(C2CC2)CC1=[OH+]", "atom": "O", "proton_affinity_ev": 9.660}

**CC(C)(C)N1CC(C=O)CC1=O**

{"ion_formed": "CC(C)(C)N1CC(C=O)CC1=[OH+]", "atom": "O", "proton_affinity_ev": 9.460}
{"ion_formed": "CC(C)(C)N1CC(C=[OH+])CC1=O", "atom": "O", "proton_affinity_ev": 8.057}

**CC(C)(C)N1CC(CO)CC1=O**

{"ion_formed": "CC(C)(C)N1CC(CO)CC1=[OH+]", "atom": "O", "proton_affinity_ev": 9.750}